Tautomeric equilibria (calculated, gas phase, 298.15 K, from a machine-learned potential, ±0.5 kcal/mol):

tautomer A: tautomer B | ΔH (A to B) (kcal/mol) | ΔG (A to B) (kcal/mol) | B at equilibrium (%)
- CC(=O)NC(O)NC(=O)c1ccccc1: CC(O)=NC(O)N=C(O)c1ccccc1 | 19.5 | 20.3 | <1
- CC(=O)NC(O)NC(=O)c1ccccc1: CC(=O)NC(O)N=C(O)c1ccccc1 | 7.9 | 8.1 | <1
- CC(=O)NC(O)NC(=O)c1ccccc1: CC(O)=NC(O)NC(=O)c1ccccc1 | 9.3 | 9.8 | <1
- CC(=O)NC(O)NC(=O)c1ccccc1: C=C(O)NC(O)NC(=O)c1ccccc1 | 24.6 | 24.8 | <1
- NC(=O)CC(O)CCc1ccccc1: NC(O)=CC(O)CCc1ccccc1 | 23.3 | 22.1 | <1
- NC(=O)CC(O)CCc1ccccc1: N=C(O)CC(O)CCc1ccccc1 | 14.0 | 13.5 | <1
- CCCS(=O)(=O)NCC=O: CCCS(=O)(=O)NC=CO | 4.1 | 4.7 | <1
- C#CCCC(C=O)c1ccc(Cl)cc1: C#CCCC(=CO)c1ccc(Cl)cc1 | 6.0 | 6.5 | <1
- NNc1ccc2cnccc2c1: NN=c1ccc2c[nH]ccc-2c1 | 16.7 | 16.4 | <1
- NCN1CCC(F)CC1=O: NCN1CCC(F)C=C1O | 19.9 | 20.6 | <1
- CCC(=O)C=CCC=O: CC=C(O)CC=CC=O | 8.5 | 8.2 | <1
- CCC(=O)C=CCC=O: CCC(O)=CC=CC=O | 3.0 | 3.7 | <1
- CCC(=O)C=CCC=O: CCC(=O)CC=CC=O | -1.9 | -2.0 | 96
- CCC(=O)C=CCC=O: CCC(=O)C=CC=CO | 2.1 | 2.5 | 2
- CSCC(=O)C=C(O)N(C)C: CSC=C(O)C=C(O)N(C)C | 18.1 | 18.6 | <1
- CSCC(=O)C=C(O)N(C)C: CSC=C(O)CC(=O)N(C)C | 5.1 | 4.7 | <1
- CSCC(=O)C=C(O)N(C)C: CSCC(=O)CC(=O)N(C)C | -2.5 | -3.0 | >99
- CSCC(=O)C=C(O)N(C)C: CSCC(O)=CC(=O)N(C)C | -3.0 | -3.2 | >99